# Tautomers (computed, isolated molecules, 298.15 K, machine-learned potential, ±0.4 kcal/mol)

tautomer A: tautomer B, ΔH (A to B) (kcal/mol), ΔG (A to B) (kcal/mol), B at equilibrium (%)
C=CSC(C=C)=[N+]([O-])O: C=CSC(C=C)[N+](=O)[O-], -6.5, -7.1, >99
OC=C1CCN(S)CC1: O=CC1CCN(S)CC1, -7.7, -7.8, >99
COC(O)=CCCC=O: COC(=O)CCCC=O, -23.4, -24.5, >99
COC(=O)CCC=CO: COC(=O)CCCC=O, -5.3, -6.1, >99
COC(O)=CCC=CO: COC(=O)CCCC=O, -32.7, -33.4, >99
CSC=C(C)O: C=C(O)CSC, 4.4, 4.8, <1
CSCC(C)=O: C=C(O)CSC, 10.3, 11.2, <1
N=C(O)C1COC(O)C1: NC(=O)C1COC(O)C1, -13.5, -12.9, >99
NC(O)=C1COC(O)C1: NC(=O)C1COC(O)C1, -25.1, -24.4, >99
S=C1CC=CN=C1Cl: Sc1cccnc1Cl, -29.5, -29.4, >99